# Geometry (calculated, gas phase, Å, at the energy minimum)

31
C16H13NO
H 2.8073 -0.8646 -0.7832
C -1.4266 3.0825 2.6726
C 1.1065 -0.0174 0.1927
H -0.3931 0.4292 -2.2546
C -1.6996 2.1200 3.6706
N 0.6182 1.1965 0.3307
H -0.0646 -1.5709 2.9779
H 2.4267 -2.7773 -2.0733
C -0.4088 -2.5319 -3.9125
C 1.1094 -1.0869 -2.0578
C 1.5142 -2.3527 -2.4723
C 1.9119 -0.3007 -1.0477
H 2.2206 0.6544 -1.4702
H -1.4063 0.1093 4.3040
H -0.4440 3.4950 0.8062
O -1.9626 4.3178 2.8765
C -0.0691 -0.5508 -2.5812
H -1.7318 -0.8399 -3.9003
H -0.9960 -3.0893 -4.6285
C 0.8776 -1.0586 1.1288
H 1.2981 -2.0379 0.9472
C -1.2013 0.8523 3.5445
C -0.1409 1.4628 1.4339
C 0.7610 -3.0733 -3.3959
H -1.7203 4.8865 2.1420
C -0.6647 2.7674 1.5765
C 0.1253 -0.8019 2.2403
C -0.8218 -1.2668 -3.5023
C -0.4129 0.4906 2.4256
H 1.0897 -4.0546 -3.7087
H -2.3019 2.4112 4.5184
SMILES: Oc1ccc2ccc(Cc3ccccc3)nc2c1

18
C9H6ClNO
O 3.1593 0.2888 -1.6859
C -1.3658 -1.5013 1.6879
C 1.0878 1.3726 -1.4615
N -0.1715 -1.5853 1.1865
C -0.6420 0.4734 -0.0291
C 1.9287 0.2928 -1.1086
H 2.1357 -1.5116 0.0435
H 3.6502 -0.4746 -1.3730
C 1.5058 -0.6778 -0.2361
C -1.9302 0.5046 0.5481
C -0.1704 1.4563 -0.9318
C -2.3080 -0.4833 1.4147
Cl -1.8463 -2.7521 2.7903
C 0.2111 -0.6008 0.3201
H -3.2791 -0.5061 1.8830
H -2.6090 1.3100 0.3004
H -0.8199 2.2791 -1.1990
H 1.4638 2.1154 -2.1494
SMILES: Oc1ccc2ccc(Cl)nc2c1